Calculated enthalpies of homolysis (isolated molecules, 298.15 K, ±0.5 kcal/mol):

**NCS(=O)(=O)NCBr**

| bond | radicals formed | enthalpy of homolysis (kcal/mol) |
| --- | --- | --- |
| C-N | [NH2] (amino radical) + [CH2]S(=O)(=O)NCBr | 89.2 |
| C-S | [CH2]N + O=[S](=O)NCBr | 69.7 |
| N-S | NC[S](=O)=O + [NH]CBr | 72.5 |
| C-N | [NH]S(=O)(=O)CN + [CH2]Br | 88.6 |
| C-Br | [CH2]NS(=O)(=O)CN + [Br] (bromine atom) | 66.6 |
| N-H | [NH]CS(=O)(=O)NCBr + [H] (hydrogen atom) | 104.7 |
| C-H | N[CH]S(=O)(=O)NCBr + [H] (hydrogen atom) | 90.5 |
| N-H | NCS(=O)(=O)[N]CBr + [H] (hydrogen atom) | 104.1 |
| C-H | NCS(=O)(=O)N[CH]Br + [H] (hydrogen atom) | 96.6 |

**C=Cc1cocc1CC**

| bond | radicals formed | enthalpy of homolysis (kcal/mol) |
| --- | --- | --- |
| C-C | [CH]=C (vinyl radical) + CCc1[c]coc1 | 122.9 |
| C-C | C=Cc1[c]coc1 + [CH2]C (ethyl radical) | 108.7 |
| C-C | [CH2]c1cocc1C=C + [CH3] (methyl radical) | 79.2 |
| C-H | [CH]=Cc1cocc1CC + [H] (hydrogen atom) | 110.6 |
| C-H | C=[C]c1cocc1CC + [H] (hydrogen atom) | 103.8 |
| C-H | C=Cc1[c]occ1CC + [H] (hydrogen atom) | 119.4 |
| C-H | C=Cc1co[c]c1CC + [H] (hydrogen atom) | 119.5 |
| C-H | C=Cc1cocc1[CH]C + [H] (hydrogen atom) | 89.0 |
| C-H | [CH2]Cc1cocc1C=C + [H] (hydrogen atom) | 101.7 |

**CS(=O)C1CCCCC1 (methylsulfinylcyclohexane)**

| bond | radicals formed | enthalpy of homolysis (kcal/mol) |
| --- | --- | --- |
| C-S | [CH3] (methyl radical) + O=[S]C1CCCCC1 | 53.8 |
| C-S | C[S]=O + [CH]1CCCCC1 | 54.0 |
| C-H | [CH2]S(=O)C1CCCCC1 + [H] (hydrogen atom) | 100.3 |
| C-H | CS(=O)[C]1CCCCC1 + [H] (hydrogen atom) | 95.9 |
| C-H | CS(=O)C1[CH]CCCC1 + [H] (hydrogen atom) | 96.9 |
| C-H | CS(=O)C1C[CH]CCC1 + [H] (hydrogen atom) | 99.2 |
| C-H | CS(=O)C1CC[CH]CC1 + [H] (hydrogen atom) | 99.6 |